# Computed geometry (gas phase, Å, at the energy minimum)

22
C10H11N
H 1.33 -0.62 -0.50
H -3.28 -1.08 0.81
C -0.85 0.86 0.05
C -1.60 -3.59 -0.23
C 1.95 0.22 -0.81
C -2.44 -1.08 0.12
N 1.40 0.79 -3.31
H 1.66 1.86 2.26
H -0.90 -0.54 1.61
C 1.29 1.18 1.51
H 2.99 -0.08 -0.73
H -1.26 -4.58 -0.38
C 0.27 1.70 0.54
H 2.29 2.28 -0.13
H 0.03 2.75 0.62
C 1.68 1.42 0.08
H 1.20 0.15 1.83
C 1.65 0.52 -2.21
H -1.30 1.16 -0.89
H -2.79 -0.66 -0.83
C -1.33 -0.22 0.67
C -2.00 -2.46 -0.08
SMILES: C#CC/C=C/[C@H]1C[C@H]1CC#N

22
C10H11N
C -0.32 -0.54 -0.40
C 1.79 1.33 0.92
H -2.00 -1.65 0.50
H -0.19 0.43 -0.85
H -3.71 -0.74 -1.17
C -3.24 0.84 0.11
C 4.36 1.67 0.27
C -1.74 -1.05 -0.36
H -2.50 0.37 -1.77
H 2.10 -0.51 2.08
H 1.16 1.67 0.10
H -0.89 -1.39 -2.38
H -0.40 -2.64 -1.14
H 1.56 1.97 1.78
C -2.84 -0.15 -0.88
C 1.50 -0.10 1.28
H 0.49 -1.90 1.09
C 3.20 1.53 0.56
H 5.38 1.79 0.01
C -0.77 -1.64 -1.34
N -3.55 1.62 0.91
C 0.59 -0.89 0.71
SMILES: C#CC/C=C\[C@H]1C[C@@H]1CC#N